## Geometry and vibrations (calculated, isolated molecules, Å, at the energy minimum)

### Cc1ccc(C(=O)CC(=O)N(C)C)cc1, C12H15NO2

Vibrational wavenumbers, cm⁻¹: 18, 21, 48, 62, 82, 95, 111, 130, 167, 187, 250, 265, 303, 349, 360, 410, 415, 460, 468, 475, 525, 605, 639, 646, 674, 724, 741, 813, 826, 863, 869, 962, 989, 1000, 1004, 1010, 1039, 1058, 1064, 1091, 1129, 1135, 1144, 1183, 1207, 1225, 1242, 1283, 1305, 1316, 1334, 1349, 1417, 1437, 1441, 1454, 1482, 1490, 1494, 1501, 1507, 1511, 1522, 1552, 1556, 1618, 1659, 1708, 1725, 3023, 3030, 3041, 3086, 3090, 3092, 3106, 3131, 3150, 3174, 3179, 3180, 3186, 3202, 3208
Zero-point energy: 6.796 eV
Entropy at 298.15 K (vibrations below 60 cm^-1 counted as 60): 528.2 J/(mol K)
Rotational constants (GHz): 1.168, 0.330, 0.290

30
C12H15NO2
C 1.0952 -3.1319 0.8882
O -2.1014 0.6952 1.3565
O 1.4750 2.0723 -0.8325
H -0.8223 -3.9468 1.4140
H -2.2435 3.8934 -1.1525
H -0.9222 2.2486 -3.4548
H 1.7371 0.1780 0.4842
C 1.7713 -4.4708 0.8254
H 2.8445 -2.0090 0.3714
C 1.1716 -0.7158 0.7082
C -0.9072 0.6571 1.1231
H 2.8034 -4.3749 0.4959
H -2.3126 2.4640 -0.0972
C -0.8959 -1.8143 1.2836
C -0.2810 2.8123 -2.7773
C 0.2994 2.1977 -0.5149
H 1.7706 -4.9491 1.8050
C 1.7961 -1.9572 0.6335
C -2.0488 2.8204 -1.0850
C -0.2631 -3.0416 1.2145
H -2.6914 2.3126 -1.8045
N -0.6644 2.5365 -1.4070
H -0.7571 2.7603 1.3001
H 0.7906 1.9259 1.5053
C -0.1305 1.9529 0.9294
H 1.2524 -5.1368 0.1365
H -1.9448 -1.7397 1.5323
C -0.1819 -0.6367 1.0337
H 0.7532 2.5215 -2.9176
H -0.3923 3.8759 -2.9976

### CC(C)CC(=O)OC(=O)C[C@@H]1CO1, C9H14O4

Vibrational wavenumbers, cm⁻¹: 24, 46, 58, 74, 84, 115, 141, 180, 231, 239, 265, 269, 344, 352, 362, 415, 434, 469, 553, 566, 716, 741, 798, 814, 855, 883, 900, 934, 940, 954, 971, 983, 1003, 1093, 1111, 1126, 1143, 1159, 1170, 1179, 1200, 1211, 1266, 1278, 1290, 1324, 1332, 1373, 1408, 1416, 1425, 1449, 1459, 1468, 1496, 1502, 1513, 1520, 1533, 1817, 1849, 3028, 3030, 3043, 3053, 3086, 3091, 3099, 3106, 3114, 3118, 3124, 3136, 3151, 3216
Zero-point energy: 6.089 eV
Entropy at 298.15 K (vibrations below 60 cm^-1 counted as 60): 499.8 J/(mol K)
Rotational constants (GHz): 1.228, 0.490, 0.394

27
C9H14O4
H 2.9497 -2.1025 2.0312
C 2.2192 -1.6054 1.3966
H -2.8464 2.2655 0.7663
H 1.6733 -3.4108 0.2465
H -3.3498 1.2619 -1.5518
H -2.0264 3.6204 -0.0077
H -2.0899 -0.1169 0.2817
C -1.8862 2.6106 0.3771
C 0.9473 -1.4930 2.1980
O 0.7982 -1.8820 3.3138
H -0.9359 -0.4260 -0.9999
C -1.1844 0.2674 -0.1918
O -0.1564 -1.0144 1.5000
H -0.4335 2.0452 -1.0864
H -1.1777 2.6601 1.2022
H 2.5713 -0.6053 1.1530
O 1.3655 -1.6939 -0.9424
H -2.0262 1.0035 -2.6899
O 0.8280 0.9439 0.9636
C 2.0119 -2.3875 0.1278
H 2.9446 -2.8087 -1.8264
H -2.5407 2.6435 -2.2873
C -2.3823 1.6442 -1.8831
C 2.7455 -2.0443 -1.0877
C -0.0537 0.1526 0.7837
H 3.4304 -1.2063 -1.0637
C -1.3955 1.6782 -0.7234

### CC(=O)OC(=O)CC(=O)C(C)C, C8H12O4

Vibrational wavenumbers, cm⁻¹: 32, 50, 58, 82, 98, 132, 155, 203, 214, 235, 246, 281, 311, 355, 391, 429, 530, 556, 579, 618, 669, 688, 804, 863, 909, 928, 943, 981, 989, 1033, 1068, 1073, 1110, 1142, 1169, 1211, 1238, 1274, 1326, 1348, 1397, 1408, 1410, 1424, 1434, 1478, 1484, 1491, 1496, 1509, 1518, 1773, 1824, 1838, 3039, 3044, 3048, 3065, 3074, 3124, 3125, 3126, 3129, 3136, 3144, 3185
Zero-point energy: 5.272 eV
Entropy at 298.15 K (vibrations below 60 cm^-1 counted as 60): 486.8 J/(mol K)
Rotational constants (GHz): 1.338, 0.687, 0.565

24
C8H12O4
H -0.6686 -1.8862 1.6615
H -2.9691 0.6895 -2.9598
H 3.2993 -0.0390 0.2794
C -2.0460 -1.4951 0.1382
O -2.3740 -0.7627 -0.9826
C 2.2474 -0.0254 -0.0008
C -1.4328 -0.2795 -1.8563
H 1.0661 1.3555 2.9626
H 2.7180 1.3450 2.3340
C 1.3799 0.0465 1.2613
C -1.9730 0.9057 -2.5819
O -0.3528 -0.7772 -2.0036
O -0.7302 0.9755 0.6175
C -0.6420 -1.4155 0.6786
O -2.9137 -2.1255 0.6611
H -1.3025 1.1795 -3.3881
C 1.6660 1.3109 2.0551
C -0.0716 -0.0172 0.8343
H -2.0558 1.7222 -1.8657
H 0.0286 -1.9983 0.0487
H 2.0368 -0.9117 -0.5970
H 2.0670 0.8485 -0.6258
H 1.5874 -0.8358 1.8725
H 1.4357 2.1902 1.4571

### C[Si](C)(C)O/N=C/NS(=O)(=O)c1cocn1, C7H13N3O4SSi

Vibrational wavenumbers, cm⁻¹: 12, 22, 46, 47, 68, 113, 127, 135, 147, 150, 153, 170, 180, 191, 214, 256, 262, 308, 318, 353, 382, 411, 420, 532, 557, 592, 630, 635, 660, 678, 696, 699, 704, 769, 770, 803, 822, 871, 871, 873, 884, 926, 947, 960, 977, 1018, 1087, 1141, 1186, 1222, 1232, 1266, 1290, 1292, 1297, 1313, 1342, 1382, 1453, 1456, 1460, 1461, 1466, 1467, 1479, 1553, 1588, 1696, 3031, 3032, 3034, 3113, 3114, 3117, 3123, 3124, 3124, 3190, 3291, 3314, 3569
Zero-point energy: 5.807 eV
Entropy at 298.15 K (vibrations below 60 cm^-1 counted as 60): 590.3 J/(mol K)
Rotational constants (GHz): 0.729, 0.204, 0.181

29
C7H13N3O4SSi
H 3.0365 1.4002 1.4292
N 0.8723 -0.2283 0.1189
O 1.0790 0.6692 -0.9408
H -3.2378 -3.1175 -1.6297
H 1.9950 4.2033 -1.6864
O -0.5200 -3.9810 -1.1115
C 1.7032 3.1773 -1.9153
H 2.4612 2.7517 -2.5726
H -0.7444 2.9454 0.2133
N -2.7008 -2.2234 1.5052
O -4.2420 -2.0995 -0.1006
O -0.5551 -4.5463 1.3210
H 0.4599 -1.6131 -1.3826
H 3.9186 1.6199 -0.0842
C 0.5629 -1.3769 -0.3309
H 0.4727 3.8352 1.1309
N 0.3858 -2.4235 0.5745
C -3.8709 -1.8040 1.1687
H 0.0441 2.1887 1.6006
H 0.4492 -2.1780 1.5540
Si 1.5331 2.1826 -0.3595
C 3.1425 2.0420 0.5547
C 0.2007 2.8500 0.7486
H 0.7609 3.2105 -2.4623
C -3.1810 -2.7747 -0.6150
H -4.5762 -1.2536 1.7640
H 3.4816 3.0219 0.8949
S -0.6839 -3.6210 0.2550
C -2.2473 -2.8571 0.3577

### CSc1ccc2ccc(C(C)=O)nc2c1, C12H11NOS

Vibrational wavenumbers, cm⁻¹: 43, 59, 85, 110, 112, 134, 189, 228, 243, 278, 293, 322, 365, 409, 410, 480, 493, 509, 585, 618, 626, 639, 688, 696, 753, 789, 794, 814, 868, 888, 938, 958, 971, 975, 980, 995, 1003, 1045, 1090, 1114, 1145, 1170, 1215, 1273, 1292, 1337, 1355, 1370, 1401, 1414, 1448, 1465, 1474, 1475, 1476, 1494, 1536, 1599, 1637, 1655, 1754, 3048, 3059, 3132, 3138, 3153, 3170, 3176, 3182, 3192, 3218, 3226
Zero-point energy: 5.472 eV
Entropy at 298.15 K (vibrations below 60 cm^-1 counted as 60): 489.0 J/(mol K)
Rotational constants (GHz): 1.152, 0.288, 0.231

26
C12H11NOS
H -0.2081 2.2123 -2.9928
O 2.6408 1.1257 -3.5331
H -3.7165 0.7593 1.4746
C 0.1404 -0.2943 0.1145
C -0.9656 -0.0189 0.9562
H -1.5255 0.8807 0.7514
C 0.9194 -1.4571 0.3280
H -0.7689 -2.7150 3.0009
C 1.4389 0.3328 -1.6686
H -4.2118 1.0591 3.1498
S -2.6254 -0.6565 3.0886
C -0.5033 -2.0465 2.1926
C 1.7188 1.3209 -2.7680
N 0.4117 0.5889 -0.8839
H 2.6212 -2.5742 -0.3956
C 0.5671 -2.3255 1.3916
C 2.0104 -1.6918 -0.5359
H 1.1572 -3.2164 1.5613
H -2.6631 1.6964 2.5699
H 0.8675 3.0929 -1.9385
C 2.2757 -0.7985 -1.5382
H 1.1501 3.1342 -3.7036
C -3.3639 0.8679 2.4976
C 0.8269 2.5245 -2.8662
C -1.2872 -0.8774 1.9789
H 3.0932 -0.9234 -2.2312